Computed conformers of C#Cc1cccc(CSc2ccc(NC(C)=O)c3ncsc23)c1 (gas phase, atoms numbered as in the SMILES, hydrogens last, machine-learned potential, ±0.4 kJ/mol)

| conformer | shape | ΔE (kJ/mol) |
| --- | --- | --- |
| 1 | C6-C7-C8-S9 -87°; C7-C8-S9-C10 -59°; C8-S9-C10-C11 -82°; C12-C13-N14-C15 0°; C13-N14-C15-C16 -178° | 0.00 |
| 2 | C6-C7-C8-S9 -93°; C7-C8-S9-C10 59°; C8-S9-C10-C11 83°; C12-C13-N14-C15 -4°; C13-N14-C15-C16 -177° | 1.11 |
| 3 | C6-C7-C8-S9 -77°; C7-C8-S9-C10 -49°; C8-S9-C10-C11 101°; C12-C13-N14-C15 0°; C13-N14-C15-C16 179° | 3.93 |
| 4 | C6-C7-C8-S9 -101°; C7-C8-S9-C10 55°; C8-S9-C10-C11 -98°; C12-C13-N14-C15 2°; C13-N14-C15-C16 178° | 5.71 |